# Effects of one substituent, computed (gas phase, 298.15 K, machine-learned potential, ±0.02 eV)

## Bond dissociation enthalpy

substituent	molecule	product	bond dissociation enthalpy (eV)
aminomethyl	NCc1ccc(Cl)nn1	NCc1c[c]c(Cl)nn1 + [H]	4.880
cyano	N#Cc1ccc(Cl)nn1	N#Cc1c[c]c(Cl)nn1 + [H]	4.926
bromo	Clc1ccc(Br)nn1	Clc1[c]cc(Br)nn1 + [H]	4.902
hydroxymethyl	OCc1ccc(Cl)nn1	OCc1c[c]c(Cl)nn1 + [H]	4.916
carboxy	O=C(O)c1ccc(Cl)nn1	O=C(O)c1c[c]c(Cl)nn1 + [H]	4.942

substituent	molecule	product	bond dissociation enthalpy (eV)
ethyl	CCN1CCN(N)CC1	CCN1C[CH]N(N)CC1 + [H]	4.070
methoxy	CON1CCN(N)CC1	CON1C[CH]N(N)CC1 + [H]	4.077
carboxy	NN1CCN(C(=O)O)CC1	NN1[CH]CN(C(=O)O)CC1 + [H]	4.080
methoxycarbonyl	COC(=O)N1CCN(N)CC1	COC(=O)N1C[CH]N(N)CC1 + [H]	4.079
cyclopropyl	NN1CCN(C2CC2)CC1	NN1[CH]CN(C2CC2)CC1 + [H]	4.083

## Deprotonation enthalpy

substituent	molecule	product	deprotonation enthalpy (eV)
acetyl	COCCCCCC(C)=O	COCCCC[CH-]C(C)=O	15.763
methylsulfonyl	COCCCCCS(C)(=O)=O	COCCCC[CH-]S(C)(=O)=O	15.866
nitro	COCCCCC[N+](=O)[O-]	COCCCC[CH-][N+](=O)[O-]	15.311
formyl	COCCCCCC=O	COCCCC[CH-]C=O	15.697
cyano	COCCCCCC#N	COCCCC[CH-]C#N	16.177